Effects of one substituent, calculated (gas phase, 298.15 K, ±2 kJ/mol)

Bond dissociation enthalpy

{"substituent": "methylsulfinyl", "molecule": "CS(=O)C(=N)CCl", "product": "CS(=O)[C]=N + [CH2]Cl", "bond_dissociation_enthalpy_kj_per_mol": 367}
{"substituent": "phenyl", "molecule": "N=C(CCl)c1ccccc1", "product": "N=[C]c1ccccc1 + [CH2]Cl", "bond_dissociation_enthalpy_kj_per_mol": 359}
{"substituent": "hydroxy", "molecule": "N=C(O)CCl", "product": "N=[C]O + [CH2]Cl", "bond_dissociation_enthalpy_kj_per_mol": 386}
{"substituent": "H", "molecule": "N=CCCl", "product": "[CH]=N + [CH2]Cl", "bond_dissociation_enthalpy_kj_per_mol": 362}
{"substituent": "vinyl", "molecule": "C=CC(=N)CCl", "product": "C=C[C]=N + [CH2]Cl", "bond_dissociation_enthalpy_kj_per_mol": 360}
{"substituent": "dimethylphosphino", "molecule": "CP(C)C(=N)CCl", "product": "CP(C)[C]=N + [CH2]Cl", "bond_dissociation_enthalpy_kj_per_mol": 335}
{"substituent": "carboxy", "molecule": "N=C(CCl)C(=O)O", "product": "N=[C]C(=O)O + [CH2]Cl", "bond_dissociation_enthalpy_kj_per_mol": 380}
{"substituent": "methoxy", "molecule": "COC(=N)CCl", "product": "CO[C]=N + [CH2]Cl", "bond_dissociation_enthalpy_kj_per_mol": 384}
{"substituent": "ethyl", "molecule": "CCC(=N)CCl", "product": "CC[C]=N + [CH2]Cl", "bond_dissociation_enthalpy_kj_per_mol": 357}
{"substituent": "ethynyl", "molecule": "C#CC(=N)CCl", "product": "C#C[C]=N + [CH2]Cl", "bond_dissociation_enthalpy_kj_per_mol": 346}

Deprotonation enthalpy

{"substituent": "methoxycarbonyl", "molecule": "COC(=O)C(O)C(=O)OC[N+](=O)[O-]", "product": "COC(=O)[C-](O)C(=O)OC[N+](=O)[O-]", "deprotonation_enthalpy_kj_per_mol": 1409}
{"substituent": "bromo", "molecule": "O=C(OC[N+](=O)[O-])C(O)Br", "product": "O=C(OC[N+](=O)[O-])[C-](O)Br", "deprotonation_enthalpy_kj_per_mol": 1471}
{"substituent": "ethyl", "molecule": "CCC(O)C(=O)OC[N+](=O)[O-]", "product": "CC[C-](O)C(=O)OC[N+](=O)[O-]", "deprotonation_enthalpy_kj_per_mol": 1483}
{"substituent": "aminomethyl", "molecule": "NCC(O)C(=O)OC[N+](=O)[O-]", "product": "NC[C-](O)C(=O)OC[N+](=O)[O-]", "deprotonation_enthalpy_kj_per_mol": 1475}
{"substituent": "nitro", "molecule": "O=C(OC[N+](=O)[O-])C(O)[N+](=O)[O-]", "product": "O=C(OC[N+](=O)[O-])[C-](O)[N+](=O)[O-]", "deprotonation_enthalpy_kj_per_mol": 1363}
{"substituent": "formyl", "molecule": "O=CC(O)C(=O)OC[N+](=O)[O-]", "product": "O=C[C-](O)C(=O)OC[N+](=O)[O-]", "deprotonation_enthalpy_kj_per_mol": 1359}
{"substituent": "carboxy", "molecule": "O=C(O)C(O)C(=O)OC[N+](=O)[O-]", "product": "O=C(O)[C-](O)C(=O)OC[N+](=O)[O-]", "deprotonation_enthalpy_kj_per_mol": 1385}
{"substituent": "vinyl", "molecule": "C=CC(O)C(=O)OC[N+](=O)[O-]", "product": "C=C[C-](O)C(=O)OC[N+](=O)[O-]", "deprotonation_enthalpy_kj_per_mol": 1422}
{"substituent": "H", "molecule": "O=C(CO)OC[N+](=O)[O-]", "product": "O=C([CH-]O)OC[N+](=O)[O-]", "deprotonation_enthalpy_kj_per_mol": 1482}
{"substituent": "dimethylamino", "molecule": "CN(C)C(O)C(=O)OC[N+](=O)[O-]", "product": "CN(C)[C-](O)C(=O)OC[N+](=O)[O-]", "deprotonation_enthalpy_kj_per_mol": 1491}
{"substituent": "mercapto", "molecule": "O=C(OC[N+](=O)[O-])C(O)S", "product": "O=C(OC[N+](=O)[O-])[C-](O)S", "deprotonation_enthalpy_kj_per_mol": 1446}
{"substituent": "cyclopropyl", "molecule": "O=C(OC[N+](=O)[O-])C(O)C1CC1", "product": "O=C(OC[N+](=O)[O-])[C-](O)C1CC1", "deprotonation_enthalpy_kj_per_mol": 1479}
{"substituent": "trifluoromethyl", "molecule": "O=C(OC[N+](=O)[O-])C(O)C(F)(F)F", "product": "O=C(OC[N+](=O)[O-])[C-](O)C(F)(F)F", "deprotonation_enthalpy_kj_per_mol": 1422}
{"substituent": "hydroxy", "molecule": "O=C(OC[N+](=O)[O-])C(O)O", "product": "O=C(OC[N+](=O)[O-])[C-](O)O", "deprotonation_enthalpy_kj_per_mol": 1494}
{"substituent": "cyano", "molecule": "N#CC(O)C(=O)OC[N+](=O)[O-]", "product": "N#C[C-](O)C(=O)OC[N+](=O)[O-]", "deprotonation_enthalpy_kj_per_mol": 1367}
{"substituent": "acetyl", "molecule": "CC(=O)C(O)C(=O)OC[N+](=O)[O-]", "product": "CC(=O)[C-](O)C(=O)OC[N+](=O)[O-]", "deprotonation_enthalpy_kj_per_mol": 1380}
{"substituent": "methyl", "molecule": "CC(O)C(=O)OC[N+](=O)[O-]", "product": "C[C-](O)C(=O)OC[N+](=O)[O-]", "deprotonation_enthalpy_kj_per_mol": 1484}
{"substituent": "methylthio", "molecule": "CSC(O)C(=O)OC[N+](=O)[O-]", "product": "CS[C-](O)C(=O)OC[N+](=O)[O-]", "deprotonation_enthalpy_kj_per_mol": 1450}
{"substituent": "acetoxy", "molecule": "CC(=O)OC(O)C(=O)OC[N+](=O)[O-]", "product": "CC(=O)O[C-](O)C(=O)OC[N+](=O)[O-]", "deprotonation_enthalpy_kj_per_mol": 1482}
{"substituent": "methoxy", "molecule": "COC(O)C(=O)OC[N+](=O)[O-]", "product": "CO[C-](O)C(=O)OC[N+](=O)[O-]", "deprotonation_enthalpy_kj_per_mol": 1500}

{"substituent": "acetamido", "molecule": "CC(=O)NC(Nc1ccc([N+](=O)[O-])cc1)C(=O)O", "product": "CC(=O)NC([N-]c1ccc([N+](=O)[O-])cc1)C(=O)O", "deprotonation_enthalpy_kj_per_mol": 1386}
{"substituent": "methoxymethyl", "molecule": "COCC(Nc1ccc([N+](=O)[O-])cc1)C(=O)O", "product": "COCC([N-]c1ccc([N+](=O)[O-])cc1)C(=O)O", "deprotonation_enthalpy_kj_per_mol": 1373}
{"substituent": "ethynyl", "molecule": "C#CC(Nc1ccc([N+](=O)[O-])cc1)C(=O)O", "product": "C#CC([N-]c1ccc([N+](=O)[O-])cc1)C(=O)O", "deprotonation_enthalpy_kj_per_mol": 1358}
{"substituent": "propargyl", "molecule": "C#CCC(Nc1ccc([N+](=O)[O-])cc1)C(=O)O", "product": "C#CCC([N-]c1ccc([N+](=O)[O-])cc1)C(=O)O", "deprotonation_enthalpy_kj_per_mol": 1364}
{"substituent": "H", "molecule": "O=C(O)CNc1ccc([N+](=O)[O-])cc1", "product": "O=C(O)C[N-]c1ccc([N+](=O)[O-])cc1", "deprotonation_enthalpy_kj_per_mol": 1370}
{"substituent": "methoxycarbonyl", "molecule": "COC(=O)C(Nc1ccc([N+](=O)[O-])cc1)C(=O)O", "product": "COC(=O)C([N-]c1ccc([N+](=O)[O-])cc1)C(=O)O", "deprotonation_enthalpy_kj_per_mol": 1357}